Computed electron affinities of radicals (gas phase, 298.15 K, ±0.6 kcal/mol)

radical,anion,electron affinity (kcal/mol)
CC(C)(C)C1CCS[N]1,CC(C)(C)C1CCS[N-]1,19.0
CC(C)(C)CPC[NH],CC(C)(C)CPC[NH-],27.3
O=C[C]1NC(=O)C1Oc1ccccc1,O=C[C-]1NC(=O)C1Oc1ccccc1,48.3
O=CC1NC(=O)[C]1Oc1ccccc1,O=CC1NC(=O)[C-]1Oc1ccccc1,51.6
[CH2]C(=O)c1cccc2ccc(F)cc12,[CH2-]C(=O)c1cccc2ccc(F)cc12,52.8
[CH2]S(=O)(=O)c1c[nH]c(S(C)(=O)=O)n1,[CH2-]S(=O)(=O)c1c[nH]c(S(C)(=O)=O)n1,59.1
[O]c1ccc(F)cn1,[O-]c1ccc(F)cn1,63.2
[CH2]S(=O)(=O)c1nc(S(C)(=O)=O)c[nH]1,[CH2-]S(=O)(=O)c1nc(S(C)(=O)=O)c[nH]1,70.1
O=CC1[N]C(=O)C1Oc1ccccc1,O=CC1[N-]C(=O)C1Oc1ccccc1,85.6
CS(=O)(=O)C1=C[N]C(S(C)(=O)=O)=N1,CS(=O)(=O)c1c[n-]c(S(C)(=O)=O)n1,101.6